Conformers of c1nc2c(o1)O[C@H]1NCOC[C@H]21 (computed, gas phase, atoms numbered as in the SMILES, hydrogens last, machine-learned potential, ±0.004 eV):

conformer	shape	relative energy (eV)
1	O6 on C7 equatorial; C3 on C12 equatorial	0.000
2	differs in other angles	0.132